# Conformers (computed, isolated molecules, atoms numbered as in the SMILES, hydrogens last, machine-learned potential, ±0.1 kcal/mol)

## CC(C)[C@@H]1CC[C@@H](C)N1[C@H](O/C=N/O)c1ccno1

conformer,shape,ΔE (kcal/mol)
1,C1-C2-C4-C5 -70°; C7-N9-C10-O11 72°; N9-C10-O11-C12 162°; C10-O11-C12-N13 1°; C12-N13-O14-H38 -175°,0.00
2,C1-C2-C4-C5 -74°; C7-N9-C10-O11 73°; N9-C10-O11-C12 148°; C10-O11-C12-N13 7°; C12-N13-O14-H38 -177°,0.15
3,C1-C2-C4-C5 -73°; C7-N9-C10-O11 -74°; N9-C10-O11-C12 152°; C10-O11-C12-N13 6°; C12-N13-O14-H38 -177°,0.26
4,C1-C2-C4-C5 -71°; C7-N9-C10-O11 65°; N9-C10-O11-C12 107°; C10-O11-C12-N13 -7°; C12-N13-O14-H38 -178°,0.82
5,C1-C2-C4-C5 57°; C7-N9-C10-O11 70°; N9-C10-O11-C12 160°; C10-O11-C12-N13 2°; C12-N13-O14-H38 -175°,1.76

## CC(C)[C@@H]1CC[C@@H](/C=C(\O)[C@@H]2OCCC[C@H]2C)C1

conformer,shape,ΔE (kcal/mol)
1,C1-C2-C4-C5 -71°; C6-C7-C8-C9 -96°; C8-C9-O10-H33 -168°; C8-C9-C11-O12 144°; C9 on C11 axial; C17 on C16 axial; hydrogen bond O10-H···O12 2.04 Å,0.00
2,C1-C2-C4-C5 176°; C6-C7-C8-C9 24°; C8-C9-O10-H33 -168°; C8-C9-C11-O12 144°; C9 on C11 axial; C17 on C16 axial; hydrogen bond O10-H···O12 2.00 Å,0.27
3,C1-C2-C4-C5 -174°; C6-C7-C8-C9 132°; C8-C9-O10-H33 -168°; C8-C9-C11-O12 144°; C9 on C11 axial; C17 on C16 axial; hydrogen bond O10-H···O12 1.99 Å,1.27
4,C1-C2-C4-C5 -62°; C6-C7-C8-C9 -171°; C8-C9-O10-H33 0°; C8-C9-C11-O12 133°; C9 on C11 axial; C17 on C16 axial,2.55

## CC(C)[C@@H]1CC[C@@H](/C=N\O)[C@@H](F)[C@@H](O)[C@H]1[N+](=O)[O-]

conformer,shape,ΔE (kcal/mol)
1,C1-C2-C4-C5 56°; C6-C7-C8-N9 -79°; C8-N9-O10-H33 -177°; C11-C13-O14-H36 177°; C13-C15-N16-O17 58°; hydrogen bond O14-H···O17 2.07 Å,0.00
2,C1-C2-C4-C5 52°; C6-C7-C8-N9 -154°; C8-N9-O10-H33 179°; C11-C13-O14-H36 83°; C13-C15-N16-O17 142°; hydrogen bond O14-H···O18 1.87 Å,1.50
3,C1-C2-C4-C5 -159°; C6-C7-C8-N9 -79°; C8-N9-O10-H33 -177°; C11-C13-O14-H36 178°; C13-C15-N16-O17 -118°; hydrogen bond O14-H···O18 2.06 Å,1.56

## CC(C)[C@@H]1CC[C@H](/C=N/O)[C@@H](F)[C@@H](O)[C@H]1[N+](=O)[O-]

conformer,shape,ΔE (kcal/mol)
1,C1-C2-C4-C5 55°; C6-C7-C8-N9 -6°; C8-N9-O10-H33 -179°; C11-C13-O14-H36 179°; C13-C15-N16-O17 -123°; hydrogen bond O14-H···O18 2.08 Å,0.00
2,C1-C2-C4-C5 -70°; C6-C7-C8-N9 115°; C8-N9-O10-H33 -179°; C11-C13-O14-H36 180°; C13-C15-N16-O17 -123°; hydrogen bond O14-H···O18 2.09 Å,1.26
3,C1-C2-C4-C5 53°; C6-C7-C8-N9 109°; C8-N9-O10-H33 -178°; C11-C13-O14-H36 -170°; C13-C15-N16-O17 -126°,1.40
4,C1-C2-C4-C5 -160°; C6-C7-C8-N9 -5°; C8-N9-O10-H33 -179°; C11-C13-O14-H36 179°; C13-C15-N16-O17 61°; hydrogen bond O14-H···O17 2.08 Å,1.53
5,C1-C2-C4-C5 52°; C6-C7-C8-N9 113°; C8-N9-O10-H33 -178°; C11-C13-O14-H36 -65°; C13-C15-N16-O17 93°,2.22